Calculated effects of one substituent (gas phase, 298.15 K, machine-learned potential, ±0.5 kcal/mol):

Bond dissociation enthalpy

substituent,molecule,product,bond dissociation enthalpy (kcal/mol)
tert-butyl,CC(C)(C)c1cncc(C(C)(C)C)c1,CC(C)(C)c1[c]c(C(C)(C)C)cnc1 + [H],109.4
dimethylamino,CN(C)c1cncc(C(C)(C)C)c1,CN(C)c1[c]c(C(C)(C)C)cnc1 + [H],109.5
isopropyl,CC(C)c1cncc(C(C)(C)C)c1,CC(C)c1[c]c(C(C)(C)C)cnc1 + [H],110.0
cyclopropyl,CC(C)(C)c1cncc(C2CC2)c1,CC(C)(C)c1[c]c(C2CC2)cnc1 + [H],110.2
H,3-tert-butylpyridine (CC(C)(C)c1cccnc1),CC(C)(C)c1[c]ccnc1 + [H],110.7
phenyl,CC(C)(C)c1cncc(-c2ccccc2)c1,CC(C)(C)c1[c]c(-c2ccccc2)cnc1 + [H],110.7
acetyl,CC(=O)c1cncc(C(C)(C)C)c1,CC(=O)c1[c]c(C(C)(C)C)cnc1 + [H],110.8
aminomethyl,CC(C)(C)c1cncc(CN)c1,CC(C)(C)c1[c]c(CN)cnc1 + [H],110.8
methoxy,COc1cncc(C(C)(C)C)c1,COc1[c]c(C(C)(C)C)cnc1 + [H],110.9
benzyl,CC(C)(C)c1cncc(Cc2ccccc2)c1,CC(C)(C)c1[c]c(Cc2ccccc2)cnc1 + [H],111.1
mercapto,CC(C)(C)c1cncc(S)c1,CC(C)(C)c1[c]c(S)cnc1 + [H],111.3
amino,CC(C)(C)c1cncc(N)c1,CC(C)(C)c1[c]c(N)cnc1 + [H],111.4
hydroxymethyl,CC(C)(C)c1cncc(CO)c1,CC(C)(C)c1[c]c(CO)cnc1 + [H],111.5
acetamido,CC(=O)Nc1cncc(C(C)(C)C)c1,CC(=O)Nc1[c]c(C(C)(C)C)cnc1 + [H],111.5
hydroxy,CC(C)(C)c1cncc(O)c1,CC(C)(C)c1[c]c(O)cnc1 + [H],112.0
ethynyl,C#Cc1cncc(C(C)(C)C)c1,C#Cc1[c]c(C(C)(C)C)cnc1 + [H],112.1
methoxycarbonyl,COC(=O)c1cncc(C(C)(C)C)c1,COC(=O)c1[c]c(C(C)(C)C)cnc1 + [H],112.2
trifluoromethyl,CC(C)(C)c1cncc(C(F)(F)F)c1,CC(C)(C)c1[c]c(C(F)(F)F)cnc1 + [H],112.3
carboxy,CC(C)(C)c1cncc(C(=O)O)c1,CC(C)(C)c1[c]c(C(=O)O)cnc1 + [H],112.3
chloro,CC(C)(C)c1cncc(Cl)c1,CC(C)(C)c1[c]c(Cl)cnc1 + [H],112.6

substituent,molecule,product,bond dissociation enthalpy (kcal/mol)
2-thienyl,NCC(CS)c1cccs1,NC[CH]c1cccs1 + [CH2]S,69.9
4-chlorophenyl,NCC(CS)c1ccc(Cl)cc1,NC[CH]c1ccc(Cl)cc1 + [CH2]S,72.3
cyano,N#CC(CN)CS,N#C[CH]CN + [CH2]S,75.1
methylthio,CSC(CN)CS,CS[CH]CN + [CH2]S,76.8
2-hydroxyethyl,NCC(CS)CCO,NC[CH]CCO + [CH2]S,81.2
methyl,CC(CN)CS,C[CH]CN + [CH2]S,83.4
chloro,NCC(Cl)CS,NC[CH]Cl + [CH2]S,83.4
H,NCCCS,[CH2]CN + [CH2]S,84.0
trifluoromethyl,NCC(CS)C(F)(F)F,NC[CH]C(F)(F)F + [CH2]S,84.9

Deprotonation enthalpy

substituent,molecule,product,deprotonation enthalpy (kcal/mol)
acetamido,CC(=O)NC(N)C(=O)OCC(N)=O,CC(=O)NC(N)C(=O)O[CH-]C(N)=O,356.5
hydroxymethyl,NC(=O)COC(=O)C(N)CO,NC(=O)[CH-]OC(=O)C(N)CO,359.9
methylsulfonyl,CS(=O)(=O)C(N)C(=O)OCC(N)=O,CS(=O)(=O)C(N)C(=O)O[CH-]C(N)=O,359.9
cyano,N#CC(N)C(=O)OCC(N)=O,N#CC(N)C(=O)O[CH-]C(N)=O,361.9
trifluoromethyl,NC(=O)COC(=O)C(N)C(F)(F)F,NC(=O)[CH-]OC(=O)C(N)C(F)(F)F,362.6
formyl,NC(=O)COC(=O)C(N)C=O,NC(=O)[CH-]OC(=O)C(N)C=O,363.6
bromo,NC(=O)COC(=O)C(N)Br,NC(=O)[CH-]OC(=O)C(N)Br,364.4
benzyl,NC(=O)COC(=O)C(N)Cc1ccccc1,NC(=O)[CH-]OC(=O)C(N)Cc1ccccc1,364.7
tert-butyl,CC(C)(C)C(N)C(=O)OCC(N)=O,CC(C)(C)C(N)C(=O)O[CH-]C(N)=O,365.9
vinyl,C=CC(N)C(=O)OCC(N)=O,C=CC(N)C(=O)O[CH-]C(N)=O,366.0
ethynyl,C#CC(N)C(=O)OCC(N)=O,C#CC(N)C(=O)O[CH-]C(N)=O,366.1
mercapto,NC(=O)COC(=O)C(N)S,NC(=O)[CH-]OC(=O)C(N)S,366.4
dimethylamino,CN(C)C(N)C(=O)OCC(N)=O,CN(C)C(N)C(=O)O[CH-]C(N)=O,366.4
cyclopropyl,NC(=O)COC(=O)C(N)C1CC1,NC(=O)[CH-]OC(=O)C(N)C1CC1,366.9
amino,NC(=O)COC(=O)C(N)N,NC(=O)[CH-]OC(=O)C(N)N,367.3
H,NCC(=O)OCC(N)=O,NCC(=O)O[CH-]C(N)=O,367.6
methylthio,CSC(N)C(=O)OCC(N)=O,CSC(N)C(=O)O[CH-]C(N)=O,367.7
methoxy,COC(N)C(=O)OCC(N)=O,COC(N)C(=O)O[CH-]C(N)=O,368.2
methyl,CC(N)C(=O)OCC(N)=O,CC(N)C(=O)O[CH-]C(N)=O,368.2
aminomethyl,NCC(N)C(=O)OCC(N)=O,NCC(N)C(=O)O[CH-]C(N)=O,371.3